Computed acidities of CSNC(C(=O)O)c1ccc([N+](=O)[O-])cc1 (gas phase, 298.15 K, machine-learned potential, ±0.6 kcal/mol)

| ion formed | atom | deprotonation enthalpy (kcal/mol) |
| --- | --- | --- |
| CSNC(C(=O)[O-])c1ccc([N+](=O)[O-])cc1 | O | 321.8 |
| CSN[C-](C(=O)O)c1ccc([N+](=O)[O-])cc1 | C | 328.7 |